**Geometry, computed (gas phase, Å, at the energy minimum)**

**CC(=O)OC[C@@H](O)[C@H](O)C=O, C6H10O5**

Rotational constants (GHz): 1.706, 0.820, 0.675

21
CC(=O)OC[C@@H](O)[C@H](O)C=O C6H10O5
O 2.795 -0.325 0.866
O 1.983 -1.338 -1.427
H 0.885 0.216 2.484
C 1.566 -0.992 0.880
H 1.612 -1.897 1.501
C -1.632 0.805 -0.677
O -2.375 0.864 0.274
H 1.184 1.675 0.553
H -3.138 0.558 -2.149
O -0.294 0.896 -0.583
H -1.695 1.449 -2.702
O -0.654 -0.909 1.667
C 1.205 -1.464 -0.509
C 0.240 1.166 0.724
H 3.143 -0.435 -0.030
H 0.232 -1.957 -0.630
H -1.610 -0.292 -2.493
H -0.446 1.818 1.263
C 0.494 -0.102 1.511
H -1.436 -0.353 1.580
C -2.058 0.619 -2.100

**C#CC/C=C(/O)CC(=C)C, C9H12O**

Rotational constants (GHz): 1.990, 0.826, 0.665

22
C#CC/C=C(/O)CC(=C)C C9H12O
H -0.234 -1.270 -1.891
H -1.357 0.508 -0.352
C -1.302 -0.634 2.059
C 0.330 0.897 0.899
O 1.520 1.572 0.949
C -0.968 -3.223 1.489
C 0.383 0.750 -1.569
H -0.746 2.164 -0.427
H -2.071 -0.224 1.406
H 0.602 2.735 -2.251
H 1.349 -0.880 -2.582
H 1.151 -1.109 -0.834
H 1.755 1.835 0.053
H 1.473 1.437 -3.241
C -1.130 -2.058 1.752
H -1.688 -0.543 3.075
C -0.453 1.114 -0.366
C 0.851 1.692 -2.393
C 0.688 -0.707 -1.737
C -0.017 0.138 1.940
H 0.689 0.056 2.756
H -0.828 -4.251 1.266

**C#CC/C=C(\O)CC(=C)C, C9H12O**

Rotational constants (GHz): 2.628, 0.635, 0.571

22
C#CC/C=C(\O)CC(=C)C C9H12O
H 1.061 2.832 -2.160
C -1.638 -2.229 -0.066
C 1.035 1.787 -0.326
H 0.606 0.129 -2.000
C -0.676 0.018 -0.599
H 1.626 0.178 0.958
C -1.286 -3.036 1.105
C 1.787 1.253 0.854
C 1.630 2.447 -1.324
H -0.910 2.054 -1.169
H 2.854 1.443 0.767
C -0.441 1.483 -0.364
H -0.915 1.765 0.576
H -0.742 -4.257 2.935
H -2.683 -2.422 -0.318
H 1.425 1.716 1.774
H -1.040 -2.545 -0.919
C -1.423 -0.763 0.182
H -1.900 -0.316 1.042
C -0.997 -3.681 2.082
H 2.694 2.637 -1.316
O -0.069 -0.496 -1.713

**NC[C@@H]1CCC=C1C(F)(F)F, C7H10F3N**

Rotational constants (GHz): 1.629, 0.897, 0.752

21
NC[C@@H]1CCC=C1C(F)(F)F C7H10F3N
H 1.835 0.359 0.586
C -0.511 -1.959 0.169
H 0.920 1.928 -1.003
H -0.322 0.923 -2.907
C -0.588 1.533 1.616
H -1.170 0.885 -1.527
H 1.629 -1.951 0.487
F -0.911 2.493 0.725
C -0.285 0.242 0.943
H -1.997 -0.890 1.541
C -1.067 -0.836 0.994
C 0.910 -1.475 -0.178
H 1.183 -1.715 -1.203
C 0.849 0.861 -1.234
H -0.511 -2.903 0.712
C 0.928 0.052 0.062
N -0.351 0.506 -1.987
H -1.119 -2.094 -0.727
F -1.609 1.443 2.472
H 1.717 0.602 -1.843
F 0.468 1.995 2.301

**C=C[C@@H]1CCCS[C@@H]([Si](C)(C)C)C1, C11H22SSi**

Rotational constants (GHz): 0.823, 0.422, 0.330

35
C=C[C@@H]1CCCS[C@@H]([Si](C)(C)C)C1 C11H22SSi
H -1.500 1.606 0.820
H 3.096 -2.817 1.019
H 3.157 1.418 0.354
H 4.129 0.141 1.087
C -2.242 1.452 -1.641
C -2.882 0.979 2.925
H -3.605 0.418 -0.376
C 2.096 -2.418 0.840
H -2.487 1.986 2.963
Si 2.198 -0.817 -0.121
C 3.108 0.466 0.884
H 0.031 -0.861 -1.236
C -1.761 0.549 0.721
H 1.531 -3.175 0.293
H 1.617 -2.277 1.810
C -2.537 0.374 -0.598
H -2.352 -0.621 -1.017
H 2.528 -1.840 -2.355
H 3.138 -0.184 -2.317
C 0.438 -0.206 -0.458
H -3.025 -0.831 1.889
C -0.460 -0.264 0.783
H 2.618 0.641 1.843
S 0.554 1.434 -1.225
H -3.498 0.654 3.751
H -0.803 0.453 -2.910
H 0.092 0.070 1.665
H -0.759 2.208 -3.006
C -2.615 0.176 1.896
H -2.344 2.431 -1.166
C 3.065 -1.110 -1.747
C -0.885 1.369 -2.321
H 4.074 -1.491 -1.584
H -3.003 1.402 -2.425
H -0.711 -1.316 0.961

**C=C[C@@H]1CCCS[C@H]([Si](C)(C)C)C1, C11H22SSi**

Rotational constants (GHz): 0.789, 0.433, 0.324

35
C=C[C@@H]1CCCS[C@H]([Si](C)(C)C)C1 C11H22SSi
H -1.016 2.878 1.479
C 4.114 0.934 -0.618
H 3.000 -0.110 -2.048
C -1.430 2.852 0.469
C -0.585 -0.083 0.237
C -2.595 1.110 -1.757
H -1.796 1.415 -2.433
C 1.999 -0.316 -0.097
H 1.116 -1.749 1.877
C 1.160 -2.459 1.048
H -0.813 -3.136 1.580
C 3.086 0.179 -1.004
H -2.265 3.555 0.437
H 0.821 1.427 -0.395
H -0.666 3.218 -0.217
H -4.242 1.352 1.087
H 4.225 1.239 0.415
H 4.868 1.265 -1.318
S -1.196 -1.699 -0.310
C -0.251 -2.892 0.679
C 0.680 0.348 -0.513
H 2.238 0.012 0.921
H -3.075 0.654 2.209
H 3.019 -2.180 0.009
H -3.780 -0.348 0.939
C 1.983 -1.851 -0.091
H 1.669 -3.342 1.442
H 0.516 0.170 -1.580
H -0.220 -3.787 0.056
C -3.410 0.650 1.170
H -2.921 0.112 -2.051
Si -2.024 1.136 0.020
H -3.433 1.795 -1.901
H 1.627 -2.221 -1.056
H -0.403 -0.129 1.316